Reaction energies (computed, isolated molecules, 298.15 K, from a machine-learned potential, ±0.03 eV)

reaction	type	reaction enthalpy (eV)	Gibbs energy of reaction (eV)
CCc1cc(S)no1 + nitric acid (O[N+](=O)[O-]) → CCc1onc(S)c1[N+](=O)[O-] + water (O)	nitration of the aromatic ring with nitric acid	-1.111	-1.027
CCc1cc(S)no1 + methane (C) → ethane (CC) + Cc1cc(S)no1	exchange of groups with methane	0.101	0.060
CCc1cc(S)no1 + chlorine (ClCl) → CC(Cl)c1cc(S)no1 + hydrogen chloride (Cl)	chlorination of a saturated carbon	-1.176	-1.142
CCc1cc(S)no1 + chlorine (ClCl) → CCc1onc(S)c1Cl + hydrogen chloride (Cl)	chlorination of the aromatic ring	-1.102	-1.082